Calculated reaction thermochemistry (isolated molecules, 298.15 K, machine-learned potential, ±3 kJ/mol):

reaction	reaction enthalpy (kJ/mol)
CC(C)C1NCCCN1 + ClCl = CC(CCl)C1NCCCN1 + Cl	-124.6
CC(C)C1NCCCN1 + C = CC1NCCCN1 + CCC	12.0
CC(C)C1NCCCN1 + ClCl = CC(C)C1NCCC(Cl)N1 + Cl	-139.1